## Conformers (calculated, isolated molecules, atoms numbered as in the SMILES, hydrogens last, from a machine-learned potential, ±0.004 eV)

### C=C[C@@H]1CCC[C@H](C(=O)OC)C1

conformer: shape, ΔE (eV)
- 1: C1-C2-C3-C4 -119°; C6-C7-C8-O9 -21°; C7-C8-O10-C11 177°; C2 on C3 equatorial; C8 on C7 equatorial, 0.000
- 2: C1-C2-C3-C4 -118°; C6-C7-C8-O9 -101°; C7-C8-O10-C11 -178°; C2 on C3 equatorial; C8 on C7 equatorial, 0.001
- 3: C1-C2-C3-C4 122°; C6-C7-C8-O9 -102°; C7-C8-O10-C11 -177°; C2 on C3 equatorial; C8 on C7 equatorial, 0.012
- 4: C1-C2-C3-C4 122°; C6-C7-C8-O9 -20°; C7-C8-O10-C11 177°; C2 on C3 equatorial; C8 on C7 equatorial, 0.016
- 5: C1-C2-C3-C4 3°; C6-C7-C8-O9 -19°; C7-C8-O10-C11 177°; C2 on C3 equatorial; C8 on C7 equatorial, 0.016

### C=C[C@@H]1CCC[C@@H](C(C)=O)C1

- 1: C1-C2-C3-C4 -119°; C6-C7-C8-C9 174°; C2 on C3 equatorial; C8 on C7 axial, 0.000
- 2: C1-C2-C3-C4 -121°; C6-C7-C8-C9 -50°; C2 on C3 equatorial; C8 on C7 axial, 0.006
- 3: C1-C2-C3-C4 2°; C6-C7-C8-C9 -49°; C2 on C3 equatorial; C8 on C7 axial, 0.013
- 4: C1-C2-C3-C4 2°; C6-C7-C8-C9 174°; C2 on C3 equatorial; C8 on C7 axial, 0.021
- 5: C1-C2-C3-C4 -11°; C6-C7-C8-C9 -155°; C2 on C3 axial; C8 on C7 equatorial, 0.051

### C=C[C@@H]1CCC[C@H](C(C)=O)C1

- 1: C1-C2-C3-C4 -119°; C6-C7-C8-C9 83°; C2 on C3 equatorial; C8 on C7 equatorial, 0.000
- 2: C1-C2-C3-C4 -119°; C6-C7-C8-C9 163°; C2 on C3 equatorial; C8 on C7 equatorial, 0.004
- 3: C1-C2-C3-C4 121°; C6-C7-C8-C9 83°; C2 on C3 equatorial; C8 on C7 equatorial, 0.012
- 4: C1-C2-C3-C4 121°; C6-C7-C8-C9 163°; C2 on C3 equatorial; C8 on C7 equatorial, 0.022
- 5: C1-C2-C3-C4 3°; C6-C7-C8-C9 167°; C2 on C3 equatorial; C8 on C7 equatorial, 0.025

### C=C[C@@H]1CCC[C@@H](C(F)(F)F)C1

- 1: C1-C2-C3-C4 137°; C6-C7-C8-F9 -177°; C2 on C3 axial; C8 on C7 equatorial, 0.000
- 2: C1-C2-C3-C4 -10°; C6-C7-C8-F9 -58°; C2 on C3 axial; C8 on C7 equatorial, 0.009
- 3: C1-C2-C3-C4 -120°; C6-C7-C8-F9 -58°; C2 on C3 axial; C8 on C7 equatorial, 0.018
- 4: C1-C2-C3-C4 -121°; C6-C7-C8-F9 -57°; C2 on C3 equatorial; C8 on C7 axial, 0.038
- 5: C1-C2-C3-C4 3°; C6-C7-C8-F9 -176°; C2 on C3 equatorial; C8 on C7 axial, 0.055

### C=C[C@@H]1CCC[C@@H](C(N)=O)C1

- 1: C1-C2-C3-C4 -121°; C6-C7-C8-N9 171°; C7-C8-N9-H23 171°; C2 on C3 equatorial; C8 on C7 axial, 0.000
- 2: C1-C2-C3-C4 -120°; C6-C7-C8-N9 -57°; C7-C8-N9-H23 -11°; C2 on C3 equatorial; C8 on C7 axial, 0.005
- 3: C1-C2-C3-C4 136°; C6-C7-C8-N9 -119°; C7-C8-N9-H23 6°; C2 on C3 axial; C8 on C7 equatorial, 0.017
- 4: C1-C2-C3-C4 -10°; C6-C7-C8-N9 -117°; C7-C8-N9-H23 -4°; C2 on C3 axial; C8 on C7 equatorial, 0.019
- 5: C1-C2-C3-C4 1°; C6-C7-C8-N9 176°; C7-C8-N9-H23 13°; C2 on C3 equatorial; C8 on C7 axial, 0.020

### C=C[C@@H]1CCC[C@@H](C2CC2)C1

- 1: C1-C2-C3-C4 136°; C6-C7-C8-C9 -153°; C2 on C3 axial; C8 on C7 equatorial, 0.000
- 2: C1-C2-C3-C4 -119°; C6-C7-C8-C9 -154°; C2 on C3 axial; C8 on C7 equatorial, 0.004
- 3: C1-C2-C3-C4 -10°; C6-C7-C8-C9 -153°; C2 on C3 axial; C8 on C7 equatorial, 0.004
- 4: C1-C2-C3-C4 136°; C6-C7-C8-C9 -27°; C2 on C3 axial; C8 on C7 equatorial, 0.079
- 5: C1-C2-C3-C4 -119°; C6-C7-C8-C9 -27°; C2 on C3 axial; C8 on C7 equatorial, 0.079